Bond dissociation enthalpy by substituent, computed (isolated molecules, 298.15 K, machine-learned potential, ±2 kJ/mol):

{"substituent": "aminomethyl", "molecule": "C#CC(CN)NC(=O)c1ccccc1", "product": "C#CC(CN)N[C]=O + [c]1ccccc1", "bond_dissociation_enthalpy_kj_per_mol": 423.5}
{"substituent": "methyl", "molecule": "C#CC(C)NC(=O)c1ccccc1", "product": "C#CC(C)N[C]=O + [c]1ccccc1", "bond_dissociation_enthalpy_kj_per_mol": 424.0}
{"substituent": "isopropyl", "molecule": "C#CC(NC(=O)c1ccccc1)C(C)C", "product": "C#CC(N[C]=O)C(C)C + [c]1ccccc1", "bond_dissociation_enthalpy_kj_per_mol": 424.4}
{"substituent": "tert-butyl", "molecule": "C#CC(NC(=O)c1ccccc1)C(C)(C)C", "product": "C#CC(N[C]=O)C(C)(C)C + [c]1ccccc1", "bond_dissociation_enthalpy_kj_per_mol": 424.5}
{"substituent": "amino", "molecule": "C#CC(N)NC(=O)c1ccccc1", "product": "C#CC(N)N[C]=O + [c]1ccccc1", "bond_dissociation_enthalpy_kj_per_mol": 424.9}
{"substituent": "vinyl", "molecule": "C#CC(C=C)NC(=O)c1ccccc1", "product": "C#CC(C=C)N[C]=O + [c]1ccccc1", "bond_dissociation_enthalpy_kj_per_mol": 425.1}
{"substituent": "phenyl", "molecule": "C#CC(NC(=O)c1ccccc1)c1ccccc1", "product": "C#CC(N[C]=O)c1ccccc1 + [c]1ccccc1", "bond_dissociation_enthalpy_kj_per_mol": 425.3}
{"substituent": "hydroxymethyl", "molecule": "C#CC(CO)NC(=O)c1ccccc1", "product": "C#CC(CO)N[C]=O + [c]1ccccc1", "bond_dissociation_enthalpy_kj_per_mol": 426.7}
{"substituent": "acetamido", "molecule": "C#CC(NC(C)=O)NC(=O)c1ccccc1", "product": "C#CC(N[C]=O)NC(C)=O + [c]1ccccc1", "bond_dissociation_enthalpy_kj_per_mol": 426.7}
{"substituent": "fluoro", "molecule": "C#CC(F)NC(=O)c1ccccc1", "product": "C#CC(F)N[C]=O + [c]1ccccc1", "bond_dissociation_enthalpy_kj_per_mol": 428.2}
{"substituent": "bromo", "molecule": "C#CC(Br)NC(=O)c1ccccc1", "product": "C#CC(Br)N[C]=O + [c]1ccccc1", "bond_dissociation_enthalpy_kj_per_mol": 431.1}
{"substituent": "hydroxy", "molecule": "C#CC(O)NC(=O)c1ccccc1", "product": "C#CC(O)N[C]=O + [c]1ccccc1", "bond_dissociation_enthalpy_kj_per_mol": 432.2}

{"substituent": "cyclopropyl", "molecule": "C=CCCc1cccc(C2CC2)c1", "product": "C=CCCc1cc[c]c(C2CC2)c1 + [H]", "bond_dissociation_enthalpy_kj_per_mol": 470.0}
{"substituent": "methylthio", "molecule": "C=CCCc1cccc(SC)c1", "product": "C=CCCc1cc[c]c(SC)c1 + [H]", "bond_dissociation_enthalpy_kj_per_mol": 470.2}
{"substituent": "methyl", "molecule": "C=CCCc1cccc(C)c1", "product": "C=CCCc1cc[c]c(C)c1 + [H]", "bond_dissociation_enthalpy_kj_per_mol": 471.8}
{"substituent": "H", "molecule": "C=CCCc1ccccc1", "product": "C=CCCc1cc[c]cc1 + [H]", "bond_dissociation_enthalpy_kj_per_mol": 472.3}
{"substituent": "oxiranyl", "molecule": "C=CCCc1cccc(C2CO2)c1", "product": "C=CCCc1cc[c]c(C2CO2)c1 + [H]", "bond_dissociation_enthalpy_kj_per_mol": 473.1}
{"substituent": "acetamido", "molecule": "C=CCCc1cccc(NC(C)=O)c1", "product": "C=CCCc1cc[c]c(NC(C)=O)c1 + [H]", "bond_dissociation_enthalpy_kj_per_mol": 473.4}
{"substituent": "formyl", "molecule": "C=CCCc1cccc(C=O)c1", "product": "C=CCCc1cc[c]c(C=O)c1 + [H]", "bond_dissociation_enthalpy_kj_per_mol": 475.2}
{"substituent": "ethynyl", "molecule": "C#Cc1cccc(CCC=C)c1", "product": "C#Cc1[c]ccc(CCC=C)c1 + [H]", "bond_dissociation_enthalpy_kj_per_mol": 477.9}
{"substituent": "trifluoromethyl", "molecule": "C=CCCc1cccc(C(F)(F)F)c1", "product": "C=CCCc1cc[c]c(C(F)(F)F)c1 + [H]", "bond_dissociation_enthalpy_kj_per_mol": 478.4}
{"substituent": "chloro", "molecule": "C=CCCc1cccc(Cl)c1", "product": "C=CCCc1cc[c]c(Cl)c1 + [H]", "bond_dissociation_enthalpy_kj_per_mol": 480.0}
{"substituent": "methylsulfonyl", "molecule": "C=CCCc1cccc(S(C)(=O)=O)c1", "product": "C=CCCc1cc[c]c(S(C)(=O)=O)c1 + [H]", "bond_dissociation_enthalpy_kj_per_mol": 480.4}
{"substituent": "nitro", "molecule": "C=CCCc1cccc([N+](=O)[O-])c1", "product": "C=CCCc1cc[c]c([N+](=O)[O-])c1 + [H]", "bond_dissociation_enthalpy_kj_per_mol": 484.2}

{"substituent": "dimethylamino", "molecule": "CN(C)c1cccc(OCF)c1", "product": "CN(C)c1cccc(O[CH]F)c1 + [H]", "bond_dissociation_enthalpy_kj_per_mol": 418.1}
{"substituent": "phenyl", "molecule": "FCOc1cccc(-c2ccccc2)c1", "product": "F[CH]Oc1cccc(-c2ccccc2)c1 + [H]", "bond_dissociation_enthalpy_kj_per_mol": 418.2}
{"substituent": "aminomethyl", "molecule": "NCc1cccc(OCF)c1", "product": "NCc1cccc(O[CH]F)c1 + [H]", "bond_dissociation_enthalpy_kj_per_mol": 418.2}
{"substituent": "methyl", "molecule": "Cc1cccc(OCF)c1", "product": "Cc1cccc(O[CH]F)c1 + [H]", "bond_dissociation_enthalpy_kj_per_mol": 418.3}
{"substituent": "amino", "molecule": "Nc1cccc(OCF)c1", "product": "Nc1cccc(O[CH]F)c1 + [H]", "bond_dissociation_enthalpy_kj_per_mol": 418.5}
{"substituent": "formyl", "molecule": "O=Cc1cccc(OCF)c1", "product": "O=Cc1cccc(O[CH]F)c1 + [H]", "bond_dissociation_enthalpy_kj_per_mol": 418.9}
{"substituent": "chloro", "molecule": "FCOc1cccc(Cl)c1", "product": "F[CH]Oc1cccc(Cl)c1 + [H]", "bond_dissociation_enthalpy_kj_per_mol": 419.0}
{"substituent": "methoxycarbonyl", "molecule": "COC(=O)c1cccc(OCF)c1", "product": "COC(=O)c1cccc(O[CH]F)c1 + [H]", "bond_dissociation_enthalpy_kj_per_mol": 419.1}
{"substituent": "fluoro", "molecule": "FCOc1cccc(F)c1", "product": "F[CH]Oc1cccc(F)c1 + [H]", "bond_dissociation_enthalpy_kj_per_mol": 419.2}
{"substituent": "bromo", "molecule": "FCOc1cccc(Br)c1", "product": "F[CH]Oc1cccc(Br)c1 + [H]", "bond_dissociation_enthalpy_kj_per_mol": 419.2}
{"substituent": "carbamoyl", "molecule": "NC(=O)c1cccc(OCF)c1", "product": "NC(=O)c1cccc(O[CH]F)c1 + [H]", "bond_dissociation_enthalpy_kj_per_mol": 419.3}
{"substituent": "cyano", "molecule": "N#Cc1cccc(OCF)c1", "product": "N#Cc1cccc(O[CH]F)c1 + [H]", "bond_dissociation_enthalpy_kj_per_mol": 419.5}